# Conformers of C#C[C@@](F)(CO)c1cc(OC)c2c(S(N)(=O)=O)nncc2c1 (computed, gas phase, atoms numbered as in the SMILES, hydrogens last, machine-learned potential, ±0.004 eV)

conformer: shape | energy above the lowest (eV)
1: C2-C3-C5-O6 -177°; C3-C5-O6-H26 65°; C2-C3-C7-C8 -52°; C8-C9-O10-C11 0°; C12-C13-S14-N15 177° | 0.000
2: C2-C3-C5-O6 -175°; C3-C5-O6-H26 69°; C2-C3-C7-C8 148°; C8-C9-O10-C11 2°; C12-C13-S14-N15 180° | 0.012
3: C2-C3-C5-O6 -57°; C3-C5-O6-H26 -58°; C2-C3-C7-C8 150°; C8-C9-O10-C11 2°; C12-C13-S14-N15 178° | 0.016
4: C2-C3-C5-O6 60°; C3-C5-O6-H26 -69°; C2-C3-C7-C8 155°; C8-C9-O10-C11 0°; C12-C13-S14-N15 -179° | 0.027
5: C2-C3-C5-O6 51°; C3-C5-O6-H26 -66°; C2-C3-C7-C8 106°; C8-C9-O10-C11 0°; C12-C13-S14-N15 -178° | 0.055